# Calculated reaction enthalpies from bond strengths (isolated molecules, 298.15 K, bond dissociation enthalpies in kJ/mol, ±2 kJ/mol)

CN(C)c1coc(Br)n1 + chloromethane (CCl) → trimethylamine (CN(C)C) + Clc1coc(Br)n1; broken N-C in CN(C)c1coc(Br)n1 436.6, C-Cl in chloromethane (CCl) 349.7; formed N-C in trimethylamine (CN(C)C) 329.9, C-Cl in Clc1coc(Br)n1 418.5; ΔH 786.3 - 748.4 = 37.9 kJ/mol

CN(C)c1coc(C(=O)O)n1 + methane (C) → acetic acid (CC(=O)O) + CN(C)c1cocn1; broken C-C in CN(C)c1coc(C(=O)O)n1 453.9, C-H in methane (C) 438.0; formed C-C in acetic acid (CC(=O)O) 392.3, C-H in CN(C)c1cocn1 495.7; ΔH 891.9 - 888.0 = 3.9 kJ/mol

CN(C)c1coc(C(N)=O)n1 + hydrogen fluoride (F) → NF + CN(C)c1coc(C=O)n1; broken N-C in CN(C)c1coc(C(N)=O)n1 431.3, F-H in hydrogen fluoride (F) 570.3; formed N-F in NF 291.8, C-H in CN(C)c1coc(C=O)n1 389.0; ΔH 1001.6 - 680.8 = 320.8 kJ/mol

CN(C)c1coc(CO)n1 + chloromethane (CCl) → methanol (CO) + CN(C)c1coc(CCl)n1; broken O-C in CN(C)c1coc(CO)n1 333.0, C-Cl in chloromethane (CCl) 349.7; formed O-C in methanol (CO) 384.1, C-Cl in CN(C)c1coc(CCl)n1 283.5; ΔH 682.7 - 667.6 = 15.1 kJ/mol

CN(C)c1coc(N)n1 + hydrogen sulfide (S) → CN(C)c1coc(S)n1 + ammonia (N); broken C-N in CN(C)c1coc(N)n1 480.9, S-H in hydrogen sulfide (S) 380.5; formed C-S in CN(C)c1coc(S)n1 391.3, N-H in ammonia (N) 448.6; ΔH 861.4 - 839.9 = 21.5 kJ/mol

CN(C)c1nc(CO)co1 + water (O) → CN(C)c1nc(O)co1 + methanol (CO); broken C-C in CN(C)c1nc(CO)co1 449.4, O-H in water (O) 496.4; formed C-O in CN(C)c1nc(O)co1 492.8, C-H in methanol (CO) 401.6; ΔH 945.8 - 894.4 = 51.4 kJ/mol